Electron affinities of radicals (computed, gas phase, 298.15 K, from a machine-learned potential, ±3 kJ/mol)

radical	anion	electron affinity (kJ/mol)
[C]#CCC(=O)Nc1cccc(C(=O)OC)c1	[C-]#CCC(=O)Nc1cccc(C(=O)OC)c1	363.5
C#C[CH]C(=O)Nc1cccc(C(=O)OC)c1	C#C[CH-]C(=O)Nc1cccc(C(=O)OC)c1	226.3
C#CCC(=O)[N]c1cccc(C(=O)OC)c1	C#CCC(=O)[N-]c1cccc(C(=O)OC)c1	299.3